**Computed tautomeric equilibria (gas phase, 298.15 K, machine-learned potential, ±3 kJ/mol)**

| tautomer A | tautomer B | ΔH (A to B) (kJ/mol) | ΔG (A to B) (kJ/mol) | B at equilibrium (%) |
| --- | --- | --- | --- | --- |
| C=CCCC(O)=C(O)C1C=CC(=C)C=C1 | C=CCCC(=O)C(O)c1ccc(C)cc1 | -155.2 | -156.0 | >99 |
| C=CCCC(O)C(O)=c1ccc(=C)cc1 | C=CCCC(=O)C(O)c1ccc(C)cc1 | -117.4 | -119.6 | >99 |
| C=CCCC(O)C(=O)C1C=CC(=C)C=C1 | C=CCCC(=O)C(O)c1ccc(C)cc1 | -123.0 | -125.7 | >99 |
| C=CCC=C(O)C(O)C1C=CC(=C)C=C1 | C=CCCC(=O)C(O)c1ccc(C)cc1 | -161.8 | -164.1 | >99 |
| C#Cc1cccc(C(O)=CC(F)(F)F)c1 | C#Cc1cccc(C(=O)CC(F)(F)F)c1 | -36.0 | -36.1 | >99 |
| OC(O)=C1CC(C(F)(F)F)CCN1 | O=C(O)C1CC(C(F)(F)F)CCN1 | -84.3 | -83.4 | >99 |
| C=C(O)C1CCCC(=C(O)Cn2cncn2)O1 | CC(=O)C1CCCC(C(=O)Cn2cncn2)O1 | -73.7 | -74.8 | >99 |
| CC(=O)C1CCCC(=C(O)Cn2cncn2)O1 | CC(=O)C1CCCC(C(=O)Cn2cncn2)O1 | -29.2 | -28.5 | >99 |
| CC(=O)C1CCCC(C(O)=Cn2cncn2)O1 | CC(=O)C1CCCC(C(=O)Cn2cncn2)O1 | -8.0 | -8.9 | 97 |
| CC(O)=C1CCCC(C(=O)Cn2cncn2)O1 | CC(=O)C1CCCC(C(=O)Cn2cncn2)O1 | -47.3 | -47.8 | >99 |
| C=C(O)N1CCOC(C(C)(C)C)C1 | CC(=O)N1CCOC(C(C)(C)C)C1 | -97.6 | -99.2 | >99 |
| CC(O)=CCS(=O)(=O)O | CC(=O)CCS(=O)(=O)O | -42.5 | -43.1 | >99 |
| C=C(O)CCS(=O)(=O)O | CC(=O)CCS(=O)(=O)O | -53.2 | -58.8 | >99 |